## Calculated enthalpies of isomers of C8H12BClN2O3 (isolated molecules, 298.15 K, machine-learned potential, ±0.7 kcal/mol)

isomer	enthalpy above the lowest of these (kcal/mol)
NCOc1cc(Cl)c(B(O)O)cc1CN	6.4
CO[C@]1(Cl)Cc2nc[nH]c2[C@@H](B(O)O)C1	0.0